## Enthalpies of homolysis, computed (gas phase, 298.15 K, ±2 kJ/mol)

### COCCOC(C)=O

bond	radicals formed	enthalpy of homolysis (kJ/mol)
C-O	methyl radical, [CH3] + CC(=O)OCC[O]	351
C-O	methoxy radical, C[O] + [CH2]COC(C)=O	359
C-C	[CH2]OC + [CH2]OC(C)=O	359
C-O	[CH2]COC + CC([O])=O	372
C-O	COCC[O] + acetyl radical, C[C]=O	417
C-C	COCCO[C]=O + methyl radical, [CH3]	393
C-H	[CH2]OCCOC(C)=O + hydrogen atom, [H]	403
C-H	CO[CH]COC(C)=O + hydrogen atom, [H]	393
C-H	COC[CH]OC(C)=O + hydrogen atom, [H]	412
C-H	[CH2]C(=O)OCCOC + hydrogen atom, [H]	414

### CCC(C)O

bond	radicals formed	enthalpy of homolysis (kJ/mol)
C-C	methyl radical, [CH3] + [CH2]C(C)O	377
C-C	ethyl radical, [CH2]C + C[CH]O	359
C-C	CC[CH]O + methyl radical, [CH3]	365
C-O	C[CH]CC + hydroxyl radical, [OH]	400
C-H	[CH2]CC(C)O + hydrogen atom, [H]	421
C-H	C[CH]C(C)O + hydrogen atom, [H]	415
C-H	CC[C](C)O + hydrogen atom, [H]	395
C-H	[CH2]C(O)CC + hydrogen atom, [H]	427
O-H	CCC(C)[O] + hydrogen atom, [H]	444

### CNC(=O)OCC(=O)O

bond	radicals formed	enthalpy of homolysis (kJ/mol)
C-N	methyl radical, [CH3] + [NH]C(=O)OCC(=O)O	400
C-N	C[NH] + O=[C]OCC(=O)O	433
C-O	CN[C]=O + [O]CC(=O)O	420
C-O	CNC([O])=O + [CH2]C(=O)O	347
C-C	[CH2]OC(=O)NC + O=[C]O	375
C-O	CNC(=O)OC[C]=O + hydroxyl radical, [OH]	456
C-H	[CH2]NC(=O)OCC(=O)O + hydrogen atom, [H]	395
N-H	C[N]C(=O)OCC(=O)O + hydrogen atom, [H]	449
C-H	CNC(=O)O[CH]C(=O)O + hydrogen atom, [H]	383
O-H	CNC(=O)OCC([O])=O + hydrogen atom, [H]	464

### CN(C)c1nccc([N+](=O)[O-])n1

bond	radicals formed	enthalpy of homolysis (kJ/mol)
C-N	methyl radical, [CH3] + C[N]c1nccc([N+](=O)[O-])n1	357
C-N	C[N]C + O=[N+]([O-])c1ccn[c]n1	447
C-H	[CH2]N(C)c1nccc([N+](=O)[O-])n1 + hydrogen atom, [H]	383
C-H	CN(C)c1n[c]cc([N+](=O)[O-])n1 + hydrogen atom, [H]	447
C-H	CN(C)c1nc[c]c([N+](=O)[O-])n1 + hydrogen atom, [H]	494
C-N	CN(C)c1n[c]ccn1 + O=[N+][O-]	271

### C=CC1COC(=O)C1C(C)=O

bond	radicals formed	enthalpy of homolysis (kJ/mol)
C-C	vinyl radical, [CH]=C + CC(=O)C1[CH]COC1=O	420
C-C	C=CC1[CH]C(=O)OC1 + acetyl radical, C[C]=O	332
C-C	C=CC1COC(=O)C1[C]=O + methyl radical, [CH3]	370
C-H	[CH]=CC1COC(=O)C1C(C)=O + hydrogen atom, [H]	468
C-H	C=[C]C1COC(=O)C1C(C)=O + hydrogen atom, [H]	454
C-H	C=C[C]1COC(=O)C1C(C)=O + hydrogen atom, [H]	357
C-H	C=CC1[CH]OC(=O)C1C(C)=O + hydrogen atom, [H]	410
C-H	C=CC1COC(=O)[C]1C(C)=O + hydrogen atom, [H]	380
C-H	[CH2]C(=O)C1C(=O)OCC1C=C + hydrogen atom, [H]	404